Heats of reaction, computed (gas phase, 298.15 K, machine-learned potential, ±0.6 kcal/mol)

reaction	type	ΔH (kcal/mol)
CC(=O)c1cc(-c2ccccc2)c(O)o1 + hydrogen cyanide, C#N -> CC(O)(C#N)c1cc(-c2ccccc2)c(O)o1	addition of hydrogen cyanide to the carbonyl group	-5.9
CC(=O)NC1CCNCC1 + methane, C -> ethane, CC + O=CNC1CCNCC1	exchange of groups with methane	8.7
O=C(F)CB(O)O + methane, C -> CB(O)O + CC(=O)F	exchange of groups with methane	4.7
C=CC(=C)CN + 1,3-butadiene, C=CC=C -> C=C(CN)C1CC=CCC1	Diels-Alder reaction with 1,3-butadiene	-35.7